A relaxed molecule, calculated positions (Å). Atoms in the order of the SMILES, hydrogens last

Positions:
C1 -1.032 -2.169 -2.718
Si2 -1.475 -0.438 -2.178
C3 -3.304 -0.344 -1.814
C4 -1.004 0.798 -3.490
C5 -0.543 -0.049 -0.603
C6 0.360 0.936 -0.486
C7 1.114 1.277 0.750
O8 1.916 2.190 0.724
C9 0.840 0.496 2.020
C10 1.793 0.835 3.128
C11 1.925 -0.113 4.284
C12 3.043 0.022 3.284
H13 -1.266 -2.899 -1.943
H14 -1.589 -2.448 -3.614
H15 0.032 -2.251 -2.946
H16 -3.888 -0.584 -2.704
H17 -3.587 -1.049 -1.031
H18 -3.590 0.656 -1.484
H19 -1.545 0.593 -4.415
H20 -1.249 1.816 -3.183
H21 0.063 0.762 -3.714
H22 -0.742 -0.653 0.279
H23 0.609 1.579 -1.324
H24 0.885 -0.573 1.800
H25 -0.195 0.701 2.314
H26 1.883 1.888 3.348
H27 1.335 -1.018 4.260
H28 2.075 0.303 5.268
H29 3.194 -0.792 2.590
H30 3.943 0.527 3.594

Bonds of each atom but hydrogen, with their lengths:
C1: Si2 1.867, H13 1.090, H14 1.091, H15 1.091
Si2: C1 1.867, C3 1.867, C4 1.863, C5 1.871
C3: Si2 1.867, H16 1.091, H17 1.091, H18 1.091
C4: Si2 1.863, H19 1.091, H20 1.091, H21 1.091
C5: Si2 1.871, C6 1.341, H22 1.087
C6: C5 1.341, C7 1.487, H23 1.085
C7: C6 1.487, O8 1.216, C9 1.516
O8: C7 1.216
C9: C7 1.516, C10 1.500, H24 1.092, H25 1.095
C10: C9 1.500, C11 1.501, C12 1.499, H26 1.079
C11: C10 1.501, C12 1.506, H27 1.081, H28 1.079
C12: C10 1.499, C11 1.506, H29 1.080, H30 1.078

Double bonds: C5=C6, C7=O8

C5=C6 E: Si2 and C7 on opposite sides

SMILES: C[Si](C)(C)/C=C/C(=O)CC1CC1